Computed electron affinities of radicals (gas phase, 298.15 K, ±0.5 kcal/mol)

radical	anion	electron affinity (kcal/mol)
N[C](CO)C(=O)NCO	N[C-](CO)C(=O)NCO	36.5
NC(CO)C(=O)[N]CO	NC(CO)C(=O)[N-]CO	81.0
NC(CO)C(=O)NC[O]	NC(CO)C(=O)NC[O-]	61.4
[CH2]C(=O)NCCCBr	[CH2-]C(=O)NCCCBr	40.3
CC(=O)[N]CCCBr	CC(=O)[N-]CCCBr	67.8
[C]#CCCC(S)CC=O	[C-]#CCCC(S)CC=O	76.3
C#CCCC([S])CC=O	C#CCCC([S-])CC=O	61.7
C#CCCC(S)[CH]C=O	C#CCCC(S)[CH-]C=O	53.7
[C]#CC1CCN(SC)C1	[C-]#CC1CCN(SC)C1	74.7
CSC1=C(F)C=C[N]1	CSc1[n-]ccc1F	54.0
CSc1cc([NH])on1	CSc1cc([NH-])on1	51.4
CN(C)CC=N[CH]C=O	CN(C)CC=N[CH-]C=O	47.0